Reaction thermochemistry, calculated (gas phase, 298.15 K, machine-learned potential, ±3 kJ/mol)

reaction	type	heat of reaction (kJ/mol)	ΔG (kJ/mol)
OCCCCO + O[N+](=O)[O-] -> O=[N+]([O-])OCCCCO + O	reverse of the hydrolysis of the nitrate	-22	-18